Geometry (calculated, gas phase, Å, at the energy minimum)

CN(C)c1nnc(C#N)c(Sc2nnno2)n1, C7H6N8OS:

Rotational constants (GHz): 0.511, 0.421, 0.242

23
CN(C)c1nnc(C#N)c(Sc2nnno2)n1 C7H6N8OS
S -0.557 -3.055 0.279
N -0.212 -0.416 0.056
H 1.606 1.245 1.271
O 1.916 -2.413 -0.498
N -1.995 1.089 -0.534
H -1.265 3.237 -0.714
C -3.351 -2.226 -0.530
C -0.245 3.212 -0.352
N 0.165 1.833 -0.154
N -2.830 0.091 -0.629
H 2.097 2.504 0.122
C 1.132 -2.702 0.533
H 0.415 3.681 -1.079
H -0.182 3.762 0.588
H 1.987 0.812 -0.398
N 3.185 -2.213 0.096
C -1.071 -1.398 -0.054
C -0.699 0.816 -0.212
C -2.407 -1.161 -0.408
N 3.058 -2.406 1.325
C 1.544 1.577 0.235
N -4.051 -3.145 -0.610
N 1.761 -2.726 1.666

CC#C[C@@H](O)C(=O)C[Si](C)(C)C, C9H16O2Si:

Rotational constants (GHz): 1.185, 0.421, 0.369

28
CC#C[C@@H](O)C(=O)C[Si](C)(C)C C9H16O2Si
C 2.701 -0.033 -1.880
O -2.166 -2.160 -0.941
C 0.170 0.732 -0.362
C -3.463 0.460 0.935
H 2.888 -2.030 0.720
H -4.189 2.370 1.441
H 2.791 0.960 -2.322
H -4.630 1.091 2.574
H 3.906 0.913 1.041
H -0.999 -1.564 0.622
C 2.873 1.240 0.912
H -5.430 1.197 1.005
H 2.892 2.244 0.487
C -2.636 -0.269 0.444
C -0.703 -0.254 -1.045
H 3.699 -0.472 -1.834
C -1.616 -1.129 -0.171
C 1.878 -1.638 0.592
H 2.418 1.303 1.901
H 1.406 -1.617 1.575
H -0.227 0.982 0.622
O -0.706 -0.443 -2.245
H 1.329 -2.347 -0.032
H 0.234 1.638 -0.967
H -1.969 -1.916 -1.858
Si 1.939 0.057 -0.186
H 2.090 -0.640 -2.549
C -4.481 1.325 1.522